Bonds broken and formed, calculated (isolated molecules, 298.15 K, bond dissociation enthalpies in kcal/mol, ±0.6 kcal/mol):

C=CC(SC=CCOC)C(C)C + C (methane) -> C=CC(C)SC=CCOC + CCC (propane): ΔH 4.1 kcal/mol
  broken: C-C in C=CC(SC=CCOC)C(C)C 70.4, C-H in C (methane) 104.7
  formed: C-C in C=CC(C)SC=CCOC 72.6, C-H in CCC (propane) 98.4